Computed geometry (gas phase, Å, at the energy minimum):

19
C5H12N2
C -0.94 0.13 -1.46
H 1.51 0.26 -1.15
C -1.03 1.02 -0.22
H -1.29 0.89 1.90
H 1.13 1.11 1.41
N 1.27 -0.69 -0.87
H -0.28 1.82 -0.29
H -2.00 1.52 -0.24
H 0.01 -1.54 -2.13
H 0.75 -0.21 2.49
C 1.42 -0.85 0.58
H -1.92 -0.29 -1.69
H -1.33 -0.67 1.09
H 1.11 -1.87 0.79
H 2.48 -0.78 0.80
H -0.64 0.74 -2.32
N -0.06 -1.02 -1.26
C -0.83 0.30 1.11
C 0.65 0.13 1.46
SMILES: C1CCNNCC1

52
C18H31NO2
H 3.61 1.63 0.45
H -0.17 -3.23 -1.02
C 2.87 1.98 1.17
H -4.36 -1.52 -1.02
H -2.29 -0.59 -3.69
H 3.09 4.04 0.61
C 1.47 1.77 0.61
C 0.66 3.76 1.95
H 3.06 -1.27 -0.67
C -0.30 -2.24 -0.57
H 2.97 1.35 2.06
H 1.37 2.34 -0.32
C -2.90 -2.98 -0.22
H -3.14 -0.40 0.21
H -0.59 2.16 1.18
C 2.07 3.96 2.50
H -4.30 -2.99 -2.02
H 2.24 5.01 2.72
C 2.63 -2.17 -1.11
C -2.09 -0.68 0.35
C 1.22 0.30 0.35
H -1.50 0.17 -0.00
C -1.84 -0.88 1.84
H -2.45 -1.68 2.25
H 3.40 -2.68 -1.68
H 0.47 1.68 2.50
H 2.27 -2.81 -0.31
H -2.08 0.03 2.39
H 4.12 3.56 1.94
O 1.40 -0.53 1.22
O 1.61 -1.86 -2.05
H -0.79 -1.11 2.04
C 3.12 3.44 1.52
H -0.08 4.10 2.67
H 0.76 0.80 -1.54
H -2.07 0.27 -2.17
H 2.16 3.42 3.45
H -0.21 -1.80 -3.47
H 0.17 -0.10 -3.31
H 0.54 4.37 1.05
C -2.35 -1.86 -1.91
H -1.95 -2.74 -2.43
C -1.79 -1.92 -0.49
C 0.43 -1.26 -1.53
H -2.57 -3.99 -0.50
C 0.41 2.29 1.60
N 0.75 0.03 -0.90
C -1.86 -0.67 -2.69
H 0.20 -2.24 0.40
C -3.72 -2.33 -1.37
H -3.34 -3.01 0.77
C -0.35 -0.93 -2.82
SMILES: CC[C@@]12CC[C@H]1CC[C@](NC(=O)C1CCCCC1)(OC)C2

15
C4H7BrN2O
H 1.19 0.43 1.55
C 0.08 1.49 -0.01
Br -0.62 -2.84 2.15
O -0.84 2.48 -1.95
N -1.22 0.26 -1.69
C 0.81 -1.99 1.14
H -0.97 -0.58 -1.20
C 0.55 0.25 0.68
N 0.26 -0.94 0.33
H 1.23 -2.77 0.52
H -1.71 0.23 -2.57
H 1.53 -1.64 1.88
C -0.69 1.44 -1.32
H -0.54 2.04 0.69
H 0.94 2.14 -0.19
SMILES: NC(=O)C/C=N/CBr